**Conformers, calculated (isolated molecules, atoms numbered as in the SMILES, hydrogens last, from a machine-learned potential, ±0.1 kcal/mol)**

**CO[C@H]1CC[C@@H](S(C)(=O)=O)C1**

conformer	shape	ΔE (kcal/mol)
1	C1-O2-C3-C4 77°; C5-C6-S7-C8 64°	0.00
2	C1-O2-C3-C4 167°; C5-C6-S7-C8 65°	0.08
3	C1-O2-C3-C4 -179°; C5-C6-S7-C8 -57°	0.62
4	C1-O2-C3-C4 -180°; C5-C6-S7-C8 -58°	0.62
5	C1-O2-C3-C4 71°; C5-C6-S7-C8 177°	0.77

**CO[C@H]1CC[C@H]([N+](=O)[O-])C1**

conformer	shape	ΔE (kcal/mol)
1	C1-O2-C3-C4 76°; C5-C6-N7-O8 -54°	0.00
2	C1-O2-C3-C4 168°; C5-C6-N7-O8 -55°	0.15
3	C1-O2-C3-C4 172°; C5-C6-N7-O8 110°	1.25
4	C1-O2-C3-C4 73°; C5-C6-N7-O8 -64°	1.27
5	C1-O2-C3-C4 -53°; C5-C6-N7-O8 -89°	3.38

**CO[C@H]1CC[C@@H]([N+](=O)[O-])C1**

conformer	shape	ΔE (kcal/mol)
1	C1-O2-C3-C4 176°; C5-C6-N7-O8 -34°	0.00
2	C1-O2-C3-C4 70°; C5-C6-N7-O8 -132°	1.19
3	C1-O2-C3-C4 173°; C5-C6-N7-O8 48°	1.40

**CO[C@H]1CC[C@@H](c2ccc([N+](=O)[O-])cc2)C1**

conformer	shape	ΔE (kcal/mol)
1	C1-O2-C3-C4 76°; C5-C6-C7-C8 66°; C9-C10-N11-O12 180°	0.00
2	C1-O2-C3-C4 169°; C5-C6-C7-C8 -117°; C9-C10-N11-O12 180°	0.04
3	C1-O2-C3-C4 173°; C5-C6-C7-C8 -123°; C9-C10-N11-O12 -2°	1.84

**COC1CCCC1 (methoxycyclopentane)**

conformer	shape	ΔE (kcal/mol)
1	C1-O2-C3-C4 -173°	0.00
2	C1-O2-C3-C4 52°	2.03
3	C1-O2-C3-C4 54°	2.46

19
COC1CCCC1 conformer 1, 0.00 kcal/mol
C -2.70 0.31 -0.25
O -1.64 0.42 0.68
C -0.46 -0.22 0.24
C 0.57 -0.21 1.36
C 1.94 -0.30 0.66
C 1.65 -0.17 -0.85
C 0.26 0.46 -0.92
H -2.92 -0.74 -0.46
H -3.57 0.78 0.20
H -2.46 0.81 -1.19
H -0.70 -1.25 -0.05
H 0.40 -1.01 2.08
H 0.46 0.74 1.89
H 2.45 -1.24 0.88
H 2.60 0.50 1.00
H 1.62 -1.16 -1.31
H 2.41 0.41 -1.38
H 0.31 1.54 -0.70
H -0.22 0.33 -1.89

19
COC1CCCC1 conformer 2, 2.03 kcal/mol
C -1.43 1.49 -0.83
O -1.90 0.26 -0.33
C -0.91 -0.59 0.25
C -0.04 0.08 1.33
C 1.32 0.30 0.67
C 1.48 -0.96 -0.18
C 0.09 -1.16 -0.78
H -0.65 1.37 -1.58
H -2.28 1.97 -1.29
H -1.05 2.13 -0.04
H -1.51 -1.39 0.69
H 0.08 -0.62 2.16
H -0.50 0.98 1.73
H 2.13 0.44 1.39
H 1.30 1.18 0.03
H 1.74 -1.80 0.47
H 2.26 -0.88 -0.93
H -0.00 -0.60 -1.72
H -0.13 -2.20 -1.02

19
COC1CCCC1 conformer 3, 2.46 kcal/mol
C -0.94 2.18 0.37
O -1.61 1.13 -0.28
C -0.90 -0.10 -0.34
C -0.38 -0.65 0.99
C 0.70 -1.63 0.55
C 1.44 -0.84 -0.53
C 0.33 -0.08 -1.28
H -0.97 2.08 1.45
H -1.46 3.10 0.09
H 0.10 2.27 0.06
H -1.64 -0.80 -0.74
H -1.18 -1.09 1.59
H 0.08 0.15 1.57
H 1.34 -1.95 1.36
H 0.24 -2.52 0.12
H 2.12 -0.14 -0.05
H 2.04 -1.47 -1.19
H 0.62 0.94 -1.52
H 0.08 -0.57 -2.22

**COC[C@H]1CC[C@@H](B(O)O)C1**

conformer	shape	ΔE (kcal/mol)
1	C1-O2-C3-C4 -177°; O2-C3-C4-C5 -62°; C6-C7-B8-O9 -89°; C7-B8-O9-H23 177°; C7-B8-O10-H24 -1°; hydrogen bond O10-H···O2 1.81 Å	0.00
2	C1-O2-C3-C4 -179°; O2-C3-C4-C5 67°; C6-C7-B8-O9 81°; C7-B8-O9-H23 -177°; C7-B8-O10-H24 -2°	4.43
3	C1-O2-C3-C4 -178°; O2-C3-C4-C5 67°; C6-C7-B8-O9 -102°; C7-B8-O9-H23 177°; C7-B8-O10-H24 -177°	7.19